Calculated conformers of CN(C)[C@H]1CC[C@H]1[N+](=O)[O-] (gas phase, atoms numbered as in the SMILES, hydrogens last, machine-learned potential, ±0.1 kcal/mol):

| conformer | shape | energy above the lowest (kcal/mol) |
| --- | --- | --- |
| 1 | C1-N2-C4-C5 57°; C6-C7-N8-O9 -164° | 0.00 |
| 2 | C1-N2-C4-C5 -51°; C6-C7-N8-O9 17° | 1.86 |
| 3 | C1-N2-C4-C5 -53°; C6-C7-N8-O9 -3° | 3.87 |